Bonds broken and formed, calculated (isolated molecules, 298.15 K, bond dissociation enthalpies in kJ/mol, ±2 kJ/mol)

CC(=O)c1cnccc1-c1ccccc1 + hydrogen ([H][H]) → 3-acetylpyridine (CC(=O)c1cccnc1) + benzene (c1ccccc1); broken C-C in CC(=O)c1cnccc1-c1ccccc1 477.1, H-H in hydrogen ([H][H]) 435.4; formed C-H in 3-acetylpyridine (CC(=O)c1cccnc1) 467.9, C-H in benzene (c1ccccc1) 471.0; ΔH 912.5 - 938.9 = -26.4 kJ/mol

CC(=O)c1cnccc1C(C)C + hydrogen fluoride (F) → fluoromethane (CF) + CCc1ccncc1C(C)=O; broken C-C in CC(=O)c1cnccc1C(C)C 319.6, F-H in hydrogen fluoride (F) 570.3; formed C-F in fluoromethane (CF) 461.5, C-H in CCc1ccncc1C(C)=O 369.2; ΔH 889.9 - 830.7 = 59.2 kJ/mol